## Geometry (calculated, gas phase, Å, at the energy minimum)

36
C12H19N3O2
H -1.8922 -2.0679 -0.4090
O 0.0646 2.0655 1.1545
O 2.8212 -2.2192 1.1862
H 2.5819 -0.5835 3.0565
C 1.1628 -0.5995 -2.4701
H -2.4156 4.1746 0.7206
H -2.7364 2.2327 -0.2427
C -1.4519 -0.5526 0.9974
C 1.3552 -0.7404 -0.0346
C -1.7660 0.3602 -0.2396
N 2.0287 -0.3821 2.2434
H 2.8942 0.1534 -1.3146
H 1.1209 0.3902 -2.9264
N -0.8659 0.3244 -1.4222
H -0.1511 1.0223 -1.2652
H -1.2272 4.1937 2.0395
H 1.5600 0.5043 2.1634
C -1.0158 2.5033 0.7780
H -0.4048 -3.7972 -0.3212
C 2.1966 -0.6831 -1.3208
H -2.3602 -0.6059 1.6010
N -1.9481 1.7483 0.1458
C 2.1463 -1.2047 1.1666
C -0.1734 -0.9535 -1.8101
H -0.6489 -0.1576 1.6089
H 1.3978 -1.3098 -3.2607
H 0.6225 -3.1215 1.0159
H -0.7155 4.5669 0.4001
H -2.7446 0.0222 -0.5880
H -0.8409 -1.5404 -2.4409
C 0.1805 -1.6168 -0.5017
C -1.0890 -1.8135 0.2821
H 2.7754 -1.6032 -1.3900
H 0.9961 0.2602 0.1925
C -0.0700 -2.9189 0.2129
C -1.3874 3.9491 0.9927

Structure: CC(=O)N[C@@H]1C[C@@H]2C[C@@]23[C@H](CC[C@@H]3C(N)=O)N1

39
C14H23NO
H -1.3342 0.7685 0.1506
H 3.5487 -0.5420 -0.9324
H 0.3741 2.1623 -0.1108
H 0.7679 3.2638 2.6672
H 1.8642 2.7187 0.6289
H 2.6861 0.6201 -2.7664
H -2.0495 -0.4187 1.2296
H -0.4009 -2.0855 0.6055
H -4.4497 -2.6153 -1.6333
C 2.1362 0.8242 -1.8493
C 0.1152 2.7567 1.9568
C -0.1269 0.3059 1.8876
H -0.0422 0.8725 -1.7027
H -0.0075 -0.5460 2.5619
C 0.9494 2.1566 0.8139
C -2.5064 -2.5233 -0.7833
C -1.1071 -0.0916 0.7875
C 1.8028 -0.3005 0.3019
H -1.6766 1.6528 2.6204
C -0.5474 -1.2298 -0.0575
C -3.4312 -2.8531 -1.9303
C 2.8859 0.2668 -0.6211
C 0.7887 -0.8774 -0.6989
H -0.5931 3.4990 1.5927
C 1.2231 0.7223 1.2862
H 1.9410 0.8083 2.1108
O -2.6578 -3.0087 0.3253
H 3.5022 1.0195 -0.1294
H -3.1870 -2.3181 -2.8459
H 2.2051 -1.1187 0.9051
H 1.2200 -1.8037 -1.0919
H -0.2988 1.5008 3.6923
N -1.4906 -1.6698 -1.0717
H 0.5511 -0.3518 -2.8095
H 2.0261 1.9047 -1.7808
C -0.5907 1.5599 2.6441
C 0.7499 0.1377 -1.8555
H -3.3801 -3.9234 -2.1171
H -1.4600 -1.2440 -1.9802

Structure: CC(=O)N[C@@H]1C[C@@H]2CCC[C@@H]2[C@@H]2CCC[C@@H]21

39
C14H23NO
H -0.2367 3.7743 -1.4673
C 1.0478 2.6180 -0.1133
H -2.3709 -1.3550 0.4640
H -0.5184 -0.7437 -1.7283
H 2.7902 1.0095 2.1064
H 1.1484 2.7414 0.9668
C -0.7005 -0.6720 -0.6537
H -2.2136 1.9808 -0.5723
C -1.1801 1.8836 -0.9020
O -2.7695 -0.6101 -2.5635
C -4.4192 -1.3946 -1.0253
C -0.3325 3.1398 -0.5879
H 1.1828 1.0299 -1.5374
C 0.2279 -1.6158 0.1064
H -1.2026 1.6847 -1.9743
H 3.3790 -1.1724 2.8063
H 1.8800 3.1451 -0.5788
C -3.0228 -0.9877 -1.4319
H 2.2809 -3.0430 1.0959
H -5.0633 -0.5196 -1.0832
C 1.0264 1.1293 -0.4545
H 0.0507 -2.6447 -0.2129
C -0.4315 0.7526 -0.2042
H -0.0298 -1.5651 1.1717
H 1.6794 -1.5699 2.8831
C 2.0725 0.2639 1.7685
H -0.6292 0.8113 0.8753
C 2.4536 -1.1628 2.2333
H 3.6150 -2.0064 0.6043
H -4.4709 -1.8102 -0.0211
H 1.9980 -1.5207 -1.0993
H 1.1049 0.5525 2.1811
C 1.7100 -1.2750 -0.0742
C 2.5796 -2.0046 0.9490
H -0.8017 3.7437 0.1876
H -4.7874 -2.1262 -1.7396
N -2.0822 -1.0724 -0.4554
H 3.0201 0.4091 -0.1507
C 2.0153 0.2025 0.2313

Structure: CC(=O)N[C@@H]1C[C@@H]2CCC[C@@H]2[C@@H]2CCC[C@H]21

39
C14H23NO
C -1.0580 1.7873 -3.9790
C -1.7518 -2.5852 -0.3255
H 0.3074 1.2690 -1.9138
C -1.5811 1.6649 -2.5674
H 2.7047 1.8114 1.5770
H 3.8825 -0.0667 2.2993
C 2.8332 -0.1237 2.5842
H -1.7098 -3.2029 -1.2213
C -1.1666 -0.2885 0.1207
H 0.8674 2.2979 0.0557
C 2.0976 -1.2206 1.7765
C 0.1206 1.8093 0.6886
C 0.8232 0.7753 1.5577
O -2.7642 1.8028 -2.3063
H 0.3744 -1.1211 -1.0772
C 2.1053 1.2070 2.2619
H -1.4669 2.6902 -4.4241
H -0.4658 -2.5839 1.4381
C -2.1541 -1.1284 -0.6767
H -1.9267 1.7080 -0.0814
C -0.3613 -2.4982 0.3550
N -0.6471 1.3793 -1.6227
C 0.1269 -1.0973 -0.0092
H 0.0286 1.8133 -4.0332
H 0.3156 -3.2870 0.0293
H -1.4211 0.9377 -4.5544
H -0.3148 2.5949 1.3071
C 1.2875 -0.4356 0.7472
H -2.4805 -3.0443 0.3408
H -3.1928 -0.9045 -0.4415
H 2.7817 -1.9392 1.3268
H -1.4729 -0.3285 1.1727
C -0.9810 1.1871 -0.2202
H 0.1271 0.4143 2.3232
H -2.0175 -0.9391 -1.7423
H 1.4214 -1.7781 2.4262
H 1.9215 1.8102 3.1501
H 2.0002 -0.0457 0.0074
H 2.8073 -0.3417 3.6506

Structure: CC(=O)N[C@@H]1C[C@@H]2CCC[C@H]2[C@H]2CCC[C@@H]21

32
C11H19NO
C 0.9804 0.8544 0.5349
C 0.0742 0.0530 -1.5764
C 1.3650 0.0884 -0.7260
H -0.6496 -3.6560 -2.8807
H -0.6954 1.6035 3.9806
C -0.2702 1.0171 3.1649
H -2.1999 -3.2156 -3.6287
N -0.1547 -1.2864 -2.0885
H -0.7070 -3.0366 -4.5396
H 2.8513 0.9878 1.6204
C -0.4648 0.4161 0.7584
H 1.8659 -0.4156 2.0129
H -1.2710 1.5937 -0.8479
O -1.6882 -0.6256 -3.6037
H 0.3444 -2.0571 -1.6848
H 0.9594 1.9270 0.3008
H 1.7616 1.2386 3.8631
H 1.2444 2.4839 2.7422
H -2.1321 0.8567 2.0671
C -1.0383 -1.5212 -3.0908
H 1.6517 -0.9301 -0.4441
H -1.9741 -0.0186 -0.7984
C -1.1481 -2.9556 -3.5479
C 1.8238 0.6538 1.7796
H -0.3135 -0.0313 3.4750
H 2.2050 0.5231 -1.2653
C -1.1064 1.1884 1.8951
H -1.1531 2.2480 1.6232
C -1.0563 0.5434 -0.6383
H 0.1456 0.7097 -2.4412
C 1.1916 1.4108 2.9491
H -0.4414 -0.6479 1.0347

Structure: CC(=O)NC1C[C@@H]2CCCC[C@H]2C1

32
C11H19NO
C 0.2269 1.1853 1.3380
H -1.9207 3.0521 -0.3096
C 0.3711 1.4898 -0.1608
H 2.4597 0.9731 -0.3987
N 0.8616 -1.9022 -0.4341
C -2.2848 1.5420 1.1770
H -0.8096 1.5360 -1.9561
H -1.1540 0.1656 -0.9279
C 1.6929 -2.5883 -1.2567
H 1.4457 0.2774 -1.6503
H -3.0226 1.7926 -0.8400
H 1.7249 -4.6465 -1.7670
C -0.9357 1.2383 -0.9133
H -2.5409 0.4792 1.2045
O 2.8551 -2.2566 -1.4238
H 2.2816 -0.9897 0.7238
H -0.8654 2.8793 2.0572
H 1.1135 1.5799 1.8440
H 0.6582 2.5335 -0.3130
H -0.0913 -2.2009 -0.3373
C 1.3160 -0.7302 0.2931
C 1.4820 0.5317 -0.5917
C 0.3076 -0.3434 1.3888
H -1.1259 1.4271 3.0024
H -3.1208 2.0725 1.6349
C 1.0924 -3.7831 -1.9569
H 1.0984 -3.5956 -3.0285
H 0.5995 -0.7148 2.3701
C -1.0132 1.7984 1.9811
H -0.6707 -0.7744 1.1619
C -2.1074 1.9742 -0.2746
H 0.0759 -4.0023 -1.6366

Structure: CC(=O)N[C@H]1C[C@H]2CCCC[C@H]2C1